Distorted molecules: calculated forces (eV/Å, ±0.009) and positions (Å); atoms in the order of the SMILES, hydrogens last

C#C/C=C\C(=C)Cl

Energy above the relaxed shape: 4.903 eV

{"atoms": ["C", "C", "C", "C", "C", "C", "Cl", "H", "H", "H", "H", "H"],
 "forces": [[-3.763, 0.512, 3.748], [5.403, 0.662, -4.892], [2.403, -16.791, -18.481], [-12.052, 6.854, 17.593], [3.456, 5.899, 6.416], [2.226, 4.054, 0.552], [0.113, -0.909, -2.578], [-1.386, -0.611, 0.791], [1.928, 2.84, 0.77], [2.856, 0.261, -2.102], [0.43, -0.105, -0.758], [-1.616, -2.666, -1.057]],
 "positions": [[1.416, -1.063, -1.988], [0.433, -1.068, -1.135], [-0.754, -0.978, -0.359], [-0.978, -0.345, 0.541], [-0.338, 0.657, 1.059], [0.522, 1.47, 0.527], [-0.582, 1.059, 3.02], [2.342, -0.822, -2.558], [-1.515, -1.94, -0.677], [-2.055, -0.517, 1.215], [0.581, 1.43, -0.534], [1.094, 2.4, 1.039]]}

C=C[C@@H](O/C=C\P(C)C)[S@@](C)=O

Energy above the relaxed shape: 3.606 eV

{"atoms": ["C", "C", "C", "O", "C", "C", "P", "C", "C", "S", "C", "O", "H", "H", "H", "H", "H", "H", "H", "H", "H", "H", "H", "H", "H", "H", "H"],
 "forces": [[7.207, -1.688, -0.186], [-4.214, 1.541, 0.041], [3.204, -2.427, 2.195], [-1.594, 2.755, 1.083], [1.892, -7.141, -4.162], [-1.67, 3.044, 2.392], [-3.003, 5.688, -4.095], [2.407, -5.288, 1.364], [7.851, -4.98, -0.575], [-0.703, -0.033, -2.293], [-0.466, -0.983, 6.559], [0.296, 0.296, -0.311], [-1.652, 2.085, 0.113], [-3.662, 0.243, -0.115], [0.775, -1.449, 0.116], [-1.013, -0.871, -1.283], [-0.126, 2.74, 2.567], [0.266, -0.014, -0.347], [-0.301, -0.263, -0.136], [-0.65, 3.673, -1.906], [-0.492, 0.854, 0.689], [-0.94, 1.381, 1.182], [-1.144, 0.282, -0.266], [-3.367, -1.378, 2.82], [1.5, 1.445, -4.531], [-1.138, 0.739, -0.286], [0.738, -0.248, -0.625]],
 "positions": [[-2.655, 0.962, 0.057], [-1.855, 2.059, -0.035], [-0.435, 2.208, -0.047], [0.281, 0.864, 0.123], [0.216, 0.562, 1.485], [0.494, -0.801, 1.696], [0.397, -2.188, 0.589], [1.867, -1.764, -0.356], [0.767, -3.45, 1.544], [0.313, 2.784, -1.518], [-0.371, 1.426, -2.737], [-0.471, 4.017, -1.787], [-2.058, -0.067, 0.081], [-3.648, 0.954, -0.017], [-2.382, 3.074, -0.128], [0.007, 2.896, 0.778], [0.248, 1.309, 2.144], [0.448, -1.051, 2.769], [2.723, -1.757, 0.356], [2.009, -0.891, -0.813], [2.142, -2.585, -1.091], [1.054, -4.332, 0.813], [1.788, -3.385, 2.06], [0.145, -3.821, 2.211], [0.096, 1.654, -3.567], [0.146, 0.497, -2.346], [-1.465, 1.485, -2.592]]}

C/C(O)=C\C(=O)C[Si](C)(C)C

Energy above the relaxed shape: 4.557 eV

{"atoms": ["C", "C", "O", "C", "C", "O", "C", "Si", "C", "C", "C", "H", "H", "H", "H", "H", "H", "H", "H", "H", "H", "H", "H", "H", "H", "H", "H"],
 "forces": [[-1.729, -0.855, 3.158], [5.43, -5.584, -2.449], [7.411, -11.074, 10.608], [-4.84, 5.867, 0.191], [-1.872, 6.3, -9.826], [2.433, -8.695, 11.44], [0.357, 0.942, 0.415], [-0.467, 0.443, 2.578], [3.204, 1.698, 1.803], [-5.789, -5.519, -3.984], [-3.523, -0.382, -0.627], [-0.242, -0.163, -0.35], [0.99, -0.56, -3.225], [0.511, 2.646, 0.234], [-8.697, 11.876, -9.398], [1.115, -1.122, 0.131], [0.423, 0.465, -1.088], [-0.974, -0.053, -0.21], [-0.415, -0.236, -0.317], [-1.075, -1.926, -0.926], [-0.738, 0.063, -0.67], [1.063, 0.145, -0.479], [0.657, 0.869, 0.71], [3.266, 4.354, 2.293], [1.724, -2.117, -0.362], [0.381, 0.235, -0.443], [1.394, 2.383, 0.793]],
 "positions": [[1.687, -3.4, -0.707], [1.036, -2.325, -1.566], [1.599, -2.456, -2.889], [0.209, -1.43, -1.265], [-0.456, -1.206, 0.07], [-0.263, -1.904, 0.89], [-1.446, -0.119, 0.19], [-0.573, 1.523, 0.608], [-1.987, 2.835, 0.635], [0.181, 1.302, 2.452], [0.827, 1.927, -0.536], [2.772, -3.256, -0.68], [1.308, -3.238, 0.459], [1.424, -4.526, -0.988], [1.185, -1.914, -3.277], [-0.235, -0.672, -1.978], [-2.168, -0.398, 1.003], [-1.822, 0.099, -0.796], [-2.686, 2.633, 1.439], [-1.446, 3.836, 1.019], [-2.387, 3.061, -0.321], [-0.777, 1.09, 3.033], [0.639, 0.303, 2.331], [0.565, 2.09, 2.853], [1.449, 1.121, -0.609], [0.35, 2.136, -1.486], [1.328, 2.728, -0.156]]}

COc1ccc(/C(CC(=O)O)=N\O)cc1

Energy above the relaxed shape: 0.421 eV

{"atoms": ["C", "O", "C", "C", "C", "C", "C", "C", "C", "O", "O", "N", "O", "C", "C", "H", "H", "H", "H", "H", "H", "H", "H", "H", "H", "H"],
 "forces": [[-0.089, 0.534, 2.371], [1.037, -0.946, -1.023], [-1.689, 1.034, 2.949], [0.227, 0.763, -2.046], [0.425, -0.395, 0.422], [-0.285, -0.744, 1.801], [-0.085, -1.214, 0.578], [-1.011, 1.169, 1.224], [1.442, 0.468, -0.882], [-0.69, -0.267, 0.984], [-0.523, -0.434, -0.002], [-0.077, 1.413, -0.709], [-0.133, -2.043, 0.966], [1.043, -0.383, -2.206], [0.5, -0.1, -1.177], [-0.14, 0.249, -0.394], [-0.494, -0.442, -0.984], [0.083, 0.121, -0.1], [-0.042, 0.014, 0.051], [0.034, -0.046, -0.397], [-0.15, -0.394, -1.395], [0.209, -0.419, 0.214], [0.385, 0.354, -0.11], [0.374, 1.712, -0.979], [-0.375, 0.317, 0.562], [0.023, -0.322, 0.28]],
 "positions": [[-2.147, 3.802, -0.305], [-1.464, 2.992, -1.176], [-1.006, 1.773, -0.753], [-1.249, 1.298, 0.606], [-0.832, 0.04, 0.939], [-0.125, -0.757, 0.002], [0.443, -2.083, 0.36], [1.726, -2.574, -0.317], [2.813, -1.565, -0.19], [3.499, -1.182, -1.124], [3.005, -1.144, 1.072], [-0.019, -2.981, 1.19], [-1.243, -2.563, 1.778], [0.103, -0.245, -1.232], [-0.342, 1.003, -1.636], [-2.386, 4.718, -0.811], [-1.539, 4.096, 0.611], [-3.067, 3.326, 0.059], [-1.754, 1.924, 1.32], [-0.986, -0.304, 1.959], [1.555, -2.691, -1.345], [1.999, -3.506, 0.137], [3.743, -0.538, 1.063], [-1.477, -3.393, 2.296], [0.673, -0.824, -1.981], [-0.167, 1.406, -2.634]]}

NCCCCF

Energy above the relaxed shape: 1.332 eV

{"atoms": ["N", "C", "C", "C", "C", "F", "H", "H", "H", "H", "H", "H", "H", "H", "H", "H"],
 "forces": [[-4.356, 0.028, 2.347], [2.135, 0.227, -4.299], [-5.698, -0.065, 5.041], [4.374, 2.007, 0.108], [-1.058, -3.184, -2.439], [-0.643, 0.984, 0.314], [3.736, 0.13, -1.477], [0.602, -0.13, -0.518], [-3.388, 0.545, 1.551], [0.19, 0.088, 0.46], [0.407, -0.52, -0.388], [5.362, -0.809, -1.974], [-2.075, 0.336, 0.854], [-0.323, -1.448, -1.296], [0.543, 1.488, 0.852], [0.194, 0.323, 0.866]],
 "positions": [[-0.05, 2.429, -1.223], [-0.564, 1.094, -0.881], [0.283, 0.284, -0.02], [-0.4, -1.105, 0.317], [0.454, -1.885, 1.315], [1.718, -2.259, 0.773], [0.766, 2.278, -1.66], [-0.017, 3.005, -0.384], [-1.529, 1.102, -0.607], [-0.651, 0.595, -1.88], [0.304, 0.866, 0.94], [1.187, 0.222, -0.354], [-1.349, -0.974, 0.694], [-0.423, -1.566, -0.619], [-0.049, -2.914, 1.365], [0.597, -1.391, 2.24]]}

FC/N=C\c1ccc(F)cc1

Energy above the relaxed shape: 4.685 eV

{"atoms": ["F", "C", "N", "C", "C", "C", "C", "C", "F", "C", "C", "H", "H", "H", "H", "H", "H", "H"],
 "forces": [[-0.597, 0.306, 0.76], [-5.563, -6.593, 5.271], [8.527, 7.82, -9.805], [1.683, -2.654, 1.306], [0.717, 0.957, -0.535], [3.08, 0.293, 1.472], [-7.937, -2.107, -1.159], [-0.207, -3.676, -7.655], [3.107, 3.611, 7.065], [0.657, -0.761, -3.863], [7.703, 1.316, -1.02], [1.039, 0.437, 2.079], [-1.554, 1.608, 1.084], [-2.323, -0.844, 1.646], [-1.19, 0.164, 0.181], [1.809, 0.571, 0.044], [-1.31, 0.685, 2.74], [-7.643, -1.133, 0.387]],
 "positions": [[-2.589, -2.985, -1.118], [-1.916, -1.664, -0.785], [-1.313, -1.469, -1.828], [-0.476, -0.389, -1.864], [0.155, 0.167, -0.522], [1.496, 0.64, -0.577], [2.27, 1.188, 0.583], [1.402, 1.372, 1.776], [2.035, 1.859, 2.677], [0.1, 0.915, 1.877], [-0.506, 0.344, 0.729], [-1.376, -2.094, -0.001], [-2.75, -1.081, -0.629], [0.268, -0.137, -2.765], [2.193, 0.476, -1.432], [3.213, 1.59, 0.481], [-0.573, 1.158, 2.591], [-1.424, 0.211, 0.581]]}

C=C(CO/C=C/S(C)(=O)=O)c1ccc(F)cc1

Energy above the relaxed shape: 0.625 eV

{"atoms": ["C", "C", "C", "O", "C", "C", "S", "C", "O", "O", "C", "C", "C", "C", "F", "C", "C", "H", "H", "H", "H", "H", "H", "H", "H", "H", "H", "H", "H", "H"],
 "forces": [[-2.912, 0.953, 1.103], [3.41, 0.945, -0.141], [-2.97, -0.412, -1.808], [1.243, -0.086, 0.593], [-1.026, 0.404, -2.184], [1.015, -0.355, 0.48], [-2.654, -0.618, 2.289], [2.8, 0.038, 1.206], [2.784, 0.702, -2.18], [-0.062, -0.098, -0.169], [0.393, -0.924, -1.396], [-0.916, 1.853, 1.354], [-0.589, -2.397, -1.54], [1.45, 0.983, 0.872], [0.124, -0.681, -0.31], [-0.717, -0.149, -0.284], [0.332, 0.656, 0.692], [-0.073, -0.564, -0.005], [0.198, -0.068, -0.09], [1.128, -0.053, 1.102], [0.305, -0.382, 0.192], [-0.641, -0.198, 1.22], [-0.135, 0.023, 0.132], [-0.798, -0.48, 0.613], [-0.788, 0.152, -1.878], [-1.077, 0.505, 0.054], [-0.175, -0.064, -0.2], [0.465, 0.984, 0.619], [0.173, -0.024, -0.016], [-0.286, -0.644, -0.321]],
 "positions": [[-1.472, 0.239, 2.232], [-0.284, 0.263, 1.728], [0.563, 1.58, 1.775], [1.357, 1.743, 0.617], [0.796, 1.897, -0.559], [-0.534, 1.958, -0.859], [-1.033, 2.22, -2.503], [-1.661, 0.637, -3.043], [0.1, 2.529, -3.24], [-2.144, 3.126, -2.454], [0.399, -0.953, 1.301], [-0.317, -1.973, 0.631], [0.257, -3.126, 0.232], [1.602, -3.286, 0.382], [2.2, -4.398, -0.016], [2.402, -2.297, 0.965], [1.785, -1.122, 1.383], [-2.062, -0.644, 2.341], [-1.973, 1.145, 2.567], [1.196, 1.607, 2.605], [-0.146, 2.432, 1.819], [1.518, 2.028, -1.413], [-1.324, 1.831, -0.143], [-2.432, 0.349, -2.384], [-1.993, 0.822, -4.006], [-0.774, -0.055, -3.05], [-1.378, -1.824, 0.521], [-0.305, -3.949, -0.281], [3.46, -2.451, 1.067], [2.39, -0.313, 1.831]]}

CCCOC(=S)Cc1ccc(C)cc1

Energy above the relaxed shape: 5.308 eV

{"atoms": ["C", "C", "C", "O", "C", "S", "C", "C", "C", "C", "C", "C", "C", "C", "H", "H", "H", "H", "H", "H", "H", "H", "H", "H", "H", "H", "H", "H", "H", "H"],
 "forces": [[9.092, 1.462, 0.538], [0.175, 10.567, -6.897], [1.195, -5.508, 1.029], [3.83, 5.46, -1.836], [-2.111, -0.29, -2.655], [-0.634, -0.409, 0.555], [-1.179, -3.517, 1.901], [-4.012, 2.864, 1.018], [7.804, -2.356, 0.559], [-0.818, 1.065, -0.494], [5.056, -2.517, -0.649], [-2.035, 1.888, -4.419], [-4.52, -0.304, -3.243], [3.374, 0.554, 2.729], [-4.754, -1.422, -0.746], [-2.062, 1.264, -0.759], [-1.097, -2.361, 2.292], [0.393, -2.25, 0.463], [-2.245, -6.08, 5.351], [0.101, -0.063, 0.068], [-0.84, 0.926, 0.867], [-0.214, 0.456, -0.233], [0.554, 0.537, -0.937], [-5.926, 2.39, 3.042], [-1.417, -0.483, -1.14], [-0.191, 0.521, 0.187], [2.184, 0.38, 1.098], [-0.557, -2.368, 2.559], [0.96, -0.251, -0.496], [-0.102, -0.152, 0.247]],
 "positions": [[-2.34, -1.921, 1.255], [-1.989, -1.599, 2.784], [-0.627, -0.954, 3.023], [-0.512, 0.086, 2.225], [0.87, 0.792, 2.266], [2.225, 0.332, 2.992], [0.897, 1.968, 1.108], [0.858, 1.248, -0.265], [-0.376, 1.268, -1.008], [-0.357, 0.716, -2.234], [0.786, 0.39, -2.838], [0.87, -0.277, -4.165], [2.084, 0.424, -2.119], [1.992, 0.891, -0.892], [-3.29, -2.131, 1.178], [-1.559, -2.801, 1.127], [-1.976, -1.024, 0.477], [-2.611, -0.589, 2.92], [-2.264, -2.272, 3.363], [-0.505, -0.711, 4.08], [0.182, -1.73, 2.713], [1.837, 2.459, 1.329], [-0.034, 2.469, 1.422], [-1.179, 1.575, -0.615], [-1.244, 0.806, -2.771], [1.526, -1.156, -4.244], [-0.203, -0.569, -4.593], [1.207, 0.567, -5.075], [2.967, 0.119, -2.595], [2.93, 1.041, -0.357]]}